Computed conformers of NC[C@H](C[C@@H]1C[C@H](CO)CCCN1)c1ccc2nnoc2c1 (gas phase, atoms numbered as in the SMILES, hydrogens last, from a machine-learned potential, ±0.1 kcal/mol):

{"conformer": "1", "shape": "H23-N1-C2-C3 162°; N1-C2-C3-C4 53°; C2-C3-C4-C5 173°; C3-C4-C5-C6 -70°; C6-C7-C8-O9 -76°; hydrogen bond O9-H···N13 1.83 Å", "energy_above_the_lowest_kcal_per_mol": 0.00}
{"conformer": "2", "shape": "H23-N1-C2-C3 171°; N1-C2-C3-C4 -64°; C2-C3-C4-C5 -177°; C3-C4-C5-C6 -63°; C6-C7-C8-O9 -66°", "energy_above_the_lowest_kcal_per_mol": 1.96}
{"conformer": "3", "shape": "H23-N1-C2-C3 -59°; N1-C2-C3-C4 -178°; C2-C3-C4-C5 162°; C3-C4-C5-C6 -174°; C6-C7-C8-O9 58°", "energy_above_the_lowest_kcal_per_mol": 2.02}
{"conformer": "4", "shape": "H23-N1-C2-C3 -179°; N1-C2-C3-C4 -67°; C2-C3-C4-C5 76°; C3-C4-C5-C6 179°; C6-C7-C8-O9 173°", "energy_above_the_lowest_kcal_per_mol": 2.20}
{"conformer": "5", "shape": "H23-N1-C2-C3 79°; N1-C2-C3-C4 63°; C2-C3-C4-C5 163°; C3-C4-C5-C6 71°; C6-C7-C8-O9 58°", "energy_above_the_lowest_kcal_per_mol": 2.34}